**Isomers, calculated (gas phase, 298.15 K, ±1 kJ/mol)**

C7H8N2O

| isomer | ΔH relative to the lowest isomer listed (kJ/mol) |
| --- | --- |
| C=C(C)/C=N/C(=O)CC#N | 0.0 |
| C=C(C)/C=N\C(=O)CC#N | 10.5 |

C8H7N5O2

| isomer | ΔH relative to the lowest isomer listed (kJ/mol) |
| --- | --- |
| O/N=C/c1ccncc1Cc1nnno1 | 0.0 |
| O/N=C\c1ccncc1Cc1nnno1 | 13.1 |

C9H9F3N4O3S

| isomer | ΔH relative to the lowest isomer listed (kJ/mol) |
| --- | --- |
| FC(F)(F)O[C@@]12CCS[C@]1(/C=C/c1nnno1)OCN2 | 0.0 |
| FC(F)(F)O[C@@]12CCS[C@]1(/C=C\c1nnno1)OCN2 | 19.4 |
| FC(F)(F)O[C@@]12CCS[C@@]1(/C=C/c1nnno1)OCN2 | 77.6 |
| FC(F)(F)O[C@@]12CCS[C@@]1(/C=C\c1nnno1)OCN2 | 95.4 |